Bond strengths (computed, gas phase, 298.15 K, some bonds left out, ±2 kJ/mol):

C=CC=CCOCC=C

bond: radicals formed; bond dissociation enthalpy (kJ/mol)
- C-C: vinyl radical ([CH]=C) + [CH]=CCOCC=C; 487.7
- C-H: [CH]=CC=CCOCC=C + hydrogen atom ([H]); 469.3
- C-H: [CH]=CCOCC=CC=C + hydrogen atom ([H]); 469.2
- C-H: C=CC=[C]COCC=C + hydrogen atom ([H]); 463.2
- C-H: C=[C]COCC=CC=C + hydrogen atom ([H]); 456.4
- C-H: C=C[C]=CCOCC=C + hydrogen atom ([H]); 431.1
- C-H: C=[C]C=CCOCC=C + hydrogen atom ([H]); 424.9
- C-C: [CH]=CC=C + [CH2]OCC=C; 412.6
- C-C: [CH2]OCC=CC=C + vinyl radical ([CH]=C); 407.5
- C-H: C=C[CH]OCC=CC=C + hydrogen atom ([H]); 338.0
- C-H: C=CC=C[CH]OCC=C + hydrogen atom ([H]); 318.1
- C-O: C=CC=CC[O] + allyl radical ([CH2]C=C); 297.6
- C-O: [CH2]C=CC=C + C=CC[O]; 275.3

CSc1ccccc1O

- C-H: CSc1ccc[c]c1O + hydrogen atom ([H]); 479.2
- C-O: CSc1[c]cccc1 + hydroxyl radical ([OH]); 476.8
- C-H: CSc1c[c]ccc1O + hydrogen atom ([H]); 475.2
- C-H: CSc1[c]cccc1O + hydrogen atom ([H]); 473.1
- C-H: CSc1cc[c]cc1O + hydrogen atom ([H]); 471.4
- C-H: [CH2]Sc1ccccc1O + hydrogen atom ([H]); 400.3
- C-S: C[S] + Oc1[c]cccc1; 376.0
- O-H: CSc1ccccc1[O] + hydrogen atom ([H]); 361.2
- C-S: methyl radical ([CH3]) + Oc1ccccc1[S]; 264.3

COC=NO

- C-H: CO[C]=NO + hydrogen atom ([H]); 455.3
- C-H: [CH2]OC=NO + hydrogen atom ([H]); 416.4
- C-O: methoxy radical (C[O]) + [CH]=NO; 411.7
- O-H: COC=N[O] + hydrogen atom ([H]); 374.8
- N-O: COC=[N] + hydroxyl radical ([OH]); 262.3
- C-O: methyl radical ([CH3]) + [O]C=NO; 246.6

N#CCC(=N)OCC=O

- C-C: [C]#N + [CH2]C(=N)OCC=O; 463.0
- N-H: [N]=C(CC#N)OCC=O + hydrogen atom ([H]); 419.3
- C-O: N#CC[C]=N + [O]CC=O; 412.3
- C-H: N#CCC(=N)OC[C]=O + hydrogen atom ([H]); 374.9
- C-H: N#CCC(=N)O[CH]C=O + hydrogen atom ([H]); 373.9
- C-H: N#C[CH]C(=N)OCC=O + hydrogen atom ([H]); 369.2
- C-C: [CH2]C#N + N=[C]OCC=O; 355.8
- C-C: [CH2]OC(=N)CC#N + formyl radical ([CH]=O); 332.3
- C-O: N#CCC(=N)[O] + [CH2]C=O; 299.6

OC1C=C(C2CC2)C1

- C-C: OC1C=[C]C1 + [CH]1CC1; 474.6
- C-H: OC1[C]=C(C2CC2)C1 + hydrogen atom ([H]); 467.4
- C-H: OC1C=C(C2[CH]C2)C1 + hydrogen atom ([H]); 453.8
- O-H: [O]C1C=C(C2CC2)C1 + hydrogen atom ([H]); 435.6
- C-H: OC1C=C([C]2CC2)C1 + hydrogen atom ([H]); 398.7
- C-H: OC1[CH]C(C2CC2)=C1 + hydrogen atom ([H]); 377.0
- C-H: O[C]1C=C(C2CC2)C1 + hydrogen atom ([H]); 371.6
- C-O: hydroxyl radical ([OH]) + [CH]1C=C(C2CC2)C1; 361.4

OOCC=CS

- C-H: OOC[C]=CS + hydrogen atom ([H]); 452.7
- C-H: OOCC=[C]S + hydrogen atom ([H]); 439.1
- C-S: [CH]=CCOO + sulfanyl radical ([SH]); 366.3
- O-H: [O]OCC=CS + hydrogen atom ([H]); 361.4
- S-H: OOCC=C[S] + hydrogen atom ([H]); 340.4
- C-O: [O]O + [CH2]C=CS; 221.3
- O-O: hydroxyl radical ([OH]) + [O]CC=CS; 189.6